Calculated conformers of CC/C=C/C=N/C1CCC1 (gas phase, atoms numbered as in the SMILES, hydrogens last, machine-learned potential, ±0.1 kcal/mol)

{"conformer": "1", "shape": "C1-C2-C3-C4 0°; C3-C4-C5-N6 -179°; C5-N6-C7-C8 -128°", "energy_above_the_lowest_kcal_per_mol": 0.00}
{"conformer": "2", "shape": "C1-C2-C3-C4 -120°; C3-C4-C5-N6 -180°; C5-N6-C7-C8 129°", "energy_above_the_lowest_kcal_per_mol": 0.00}
{"conformer": "3", "shape": "C1-C2-C3-C4 1°; C3-C4-C5-N6 180°; C5-N6-C7-C8 132°", "energy_above_the_lowest_kcal_per_mol": 0.74}
{"conformer": "4", "shape": "C1-C2-C3-C4 -117°; C3-C4-C5-N6 179°; C5-N6-C7-C8 -134°", "energy_above_the_lowest_kcal_per_mol": 0.75}